**Calculated vibrations (isolated molecules, harmonic)**

**CN(C)C(=O)N(B(O)OB(O)O)C(=O)c1nnn(/C=N\O)n1, C6H11B2N7O7**

Harmonic vibrations (cm^-1): 23, 30, 47, 49, 62, 76, 77, 94, 96, 103, 116, 139, 159, 178, 189, 201, 233, 262, 273, 298, 330, 347, 375, 384, 415, 436, 472, 520, 540, 546, 560, 613, 630, 651, 662, 671, 692, 706, 712, 728, 762, 794, 809, 823, 841, 895, 903, 958, 977, 1034, 1045, 1071, 1089, 1096, 1102, 1136, 1155, 1182, 1183, 1208, 1260, 1278, 1305, 1348, 1363, 1404, 1416, 1430, 1444, 1448, 1470, 1476, 1494, 1502, 1507, 1517, 1531, 1551, 1563, 1648, 1739, 1766, 3039, 3042, 3104, 3108, 3169, 3182, 3259, 3505, 3592, 3802, 3887
Zero-point energy: 6.380 eV
Entropy at 298.15 K (vibrations below 60 cm^-1 counted as 60): 647.6 J/(mol K)
Rotational constants (GHz): 0.535, 0.184, 0.148

**CN(C)C(=O)c1ccoc1OC(=O)c1ccccc1N(C)CC#N, C17H17N3O4**

Harmonic vibrations (cm^-1): 23, 31, 45, 54, 62, 70, 83, 86, 102, 112, 116, 132, 140, 144, 153, 205, 230, 242, 255, 265, 276, 331, 341, 353, 358, 375, 378, 411, 443, 490, 504, 517, 555, 569, 624, 640, 649, 671, 710, 726, 742, 747, 766, 781, 787, 808, 864, 871, 893, 901, 904, 934, 954, 974, 1008, 1012, 1041, 1058, 1073, 1084, 1092, 1126, 1132, 1144, 1161, 1167, 1179, 1180, 1188, 1212, 1248, 1266, 1281, 1287, 1312, 1315, 1320, 1364, 1373, 1424, 1436, 1455, 1460, 1480, 1484, 1487, 1489, 1500, 1504, 1514, 1524, 1529, 1551, 1558, 1625, 1647, 1684, 1700, 1822, 2280, 2993, 3028, 3032, 3082, 3086, 3088, 3093, 3132, 3140, 3170, 3181, 3188, 3196, 3206, 3214, 3262, 3299
Zero-point energy: 8.714 eV
Entropy at 298.15 K (vibrations below 60 cm^-1 counted as 60): 673.1 J/(mol K)
Rotational constants (GHz): 0.357, 0.197, 0.170